Effects of one substituent (computed, gas phase, 298.15 K, machine-learned potential, ±2 kJ/mol)

Bond dissociation enthalpy

substituent: molecule, product, bond dissociation enthalpy (kJ/mol)
dimethylamino: CN(C)c1cccc(CN)c1, CN(C)c1c[c]cc(CN)c1 + [H], 468.8
dihydroxyboryl: NCc1cccc(B(O)O)c1, NCc1c[c]cc(B(O)O)c1 + [H], 468.9
methylthio: CSc1cccc(CN)c1, CSc1c[c]cc(CN)c1 + [H], 469.3
mercapto: NCc1cccc(S)c1, NCc1c[c]cc(S)c1 + [H], 469.7
H: NCc1ccccc1, NCc1c[c]ccc1 + [H], 470.5
bromo: NCc1cccc(Br)c1, NCc1c[c]cc(Br)c1 + [H], 470.6
2-furyl: NCc1cccc(-c2ccco2)c1, NCc1c[c]cc(-c2ccco2)c1 + [H], 470.6
hydroxy: NCc1cccc(O)c1, NCc1c[c]cc(O)c1 + [H], 471.0
methoxycarbonyl: COC(=O)c1cccc(CN)c1, COC(=O)c1c[c]cc(CN)c1 + [H], 471.3
formyl: NCc1cccc(C=O)c1, NCc1c[c]cc(C=O)c1 + [H], 471.6
difluoromethyl: NCc1cccc(C(F)F)c1, NCc1c[c]cc(C(F)F)c1 + [H], 471.6
methylsulfonyl: CS(=O)(=O)c1cccc(CN)c1, CS(=O)(=O)c1c[c]cc(CN)c1 + [H], 472.4
cyano: N#Cc1cccc(CN)c1, N#Cc1c[c]cc(CN)c1 + [H], 473.0
nitro: NCc1cccc([N+](=O)[O-])c1, NCc1c[c]cc([N+](=O)[O-])c1 + [H], 474.2

Deprotonation enthalpy

substituent: molecule, product, deprotonation enthalpy (kJ/mol)
carboxy: O=C(O)c1cc2ccccc2[nH]1, O=C(O)c1cc2ccccc2[n-]1, 1391.9
cyano: N#Cc1cc2ccccc2[nH]1, N#Cc1cc2ccccc2[n-]1, 1395.2
trifluoromethyl: FC(F)(F)c1cc2ccccc2[nH]1, FC(F)(F)c1cc2ccccc2[n-]1, 1411.3
acetoxy: CC(=O)Oc1cc2ccccc2[nH]1, CC(=O)Oc1cc2ccccc2[n-]1, 1415.2
fluoro: Fc1cc2ccccc2[nH]1, Fc1cc2ccccc2[n-]1, 1417.2
bromo: Brc1cc2ccccc2[nH]1, Brc1cc2ccccc2[n-]1, 1417.4
chloro: Clc1cc2ccccc2[nH]1, Clc1cc2ccccc2[n-]1, 1419.8
acetamido: CC(=O)Nc1cc2ccccc2[nH]1, CC(=O)Nc1cc2ccccc2[n-]1, 1427.9
hydroxy: Oc1cc2ccccc2[nH]1, Oc1cc2ccccc2[n-]1, 1431.0
hydroxymethyl: OCc1cc2ccccc2[nH]1, OCc1cc2ccccc2[n-]1, 1432.8
phenyl: c1ccc(-c2cc3ccccc3[nH]2)cc1, c1ccc(-c2cc3ccccc3[n-]2)cc1, 1435.1
ethynyl: C#Cc1cc2ccccc2[nH]1, C#Cc1cc2ccccc2[n-]1, 1438.4
methylthio: CSc1cc2ccccc2[nH]1, CSc1cc2ccccc2[n-]1, 1440.3
methoxy: COc1cc2ccccc2[nH]1, COc1cc2ccccc2[n-]1, 1444.0
methoxycarbonyl: COC(=O)c1cc2ccccc2[nH]1, COC(=O)c1cc2ccccc2[n-]1, 1444.0
dimethylamino: CN(C)c1cc2ccccc2[nH]1, CN(C)c1cc2ccccc2[n-]1, 1449.6
benzyl: c1ccc(Cc2cc3ccccc3[nH]2)cc1, c1ccc(Cc2cc3ccccc3[n-]2)cc1, 1450.4
amino: Nc1cc2ccccc2[nH]1, Nc1cc2ccccc2[n-]1, 1451.6
tert-butyl: CC(C)(C)c1cc2ccccc2[nH]1, CC(C)(C)c1cc2ccccc2[n-]1, 1454.3
isopropyl: CC(C)c1cc2ccccc2[nH]1, CC(C)c1cc2ccccc2[n-]1, 1456.7

Proton affinity

substituent: molecule, product, proton affinity (kJ/mol)
cyano: CSCC(=O)CC(O)C#N, CSCC(=[OH+])CC(O)C#N, 826.3
nitro: CSCC(=O)CC(O)[N+](=O)[O-], CSCC(=[OH+])CC(O)[N+](=O)[O-], 831.0
4-nitrophenyl: CSCC(=O)CC(O)c1ccc([N+](=O)[O-])cc1, CSCC(=[OH+])CC(O)c1ccc([N+](=O)[O-])cc1, 851.8
ethyl: CCC(O)CC(=O)CSC, CCC(O)CC(=[OH+])CSC, 864.9
H: CSCC(=O)CCO, CSCC(=[OH+])CCO, 879.5
silyl: CSCC(=O)CC(O)[SiH3], CSCC(=[OH+])CC(O)[SiH3], 879.9